## Computed deprotonation enthalpy by substituent (gas phase, 298.15 K, ±2 kJ/mol)

substituent: molecule, product, deprotonation enthalpy (kJ/mol)
methylthio: CSCC(=O)NCC(C)=O, CSCC(=O)[N-]CC(C)=O, 1457.1
vinyl: C=CCC(=O)NCC(C)=O, C=CCC(=O)[N-]CC(C)=O, 1460.7
amino: CC(=O)CNC(=O)CN, CC(=O)C[N-]C(=O)CN, 1461.9
ethyl: CCCC(=O)NCC(C)=O, CCCC(=O)[N-]CC(C)=O, 1470.6
methyl: CCC(=O)NCC(C)=O, CCC(=O)[N-]CC(C)=O, 1472.6